Isomers (calculated, isolated molecules, 298.15 K)

**C15H11N (±1.1 kJ/mol)**

isomer: ΔH relative to the lowest isomer listed (kJ/mol)
N#Cc1ccc(/C=C\c2ccccc2)cc1: 12
N#Cc1ccc(/C=C/c2ccccc2)cc1: 0

**C19H23ClN4 (±1.4 kJ/mol)**

CN(c1cncnc1)c1ccc(/C=C\[C@]2(C)CC[C@@H]2CN)cc1Cl: 18
CN(c1cncnc1)c1ccc(/C=C\[C@]2(C)CC[C@H]2CN)cc1Cl: 11
CN(c1cncnc1)c1ccc(/C=C/[C@]2(C)CC[C@@H]2CN)cc1Cl: 1
CN(c1cncnc1)c1ccc(/C=C/[C@]2(C)CC[C@H]2CN)cc1Cl: 0

**C12H23ClN4OS (±1.2 kJ/mol)**

NN[C@H]1[C@H](Cl)CCN1[C@H](CC[C@H]1CCSC1)C(N)=O: 7
NN[C@H]1[C@H](Cl)CCN1[C@H](CC[C@@H]1CCSC1)C(N)=O: 2
NN[C@H]1[C@H](Cl)CCN1[C@@H](CC[C@@H]1CCSC1)C(N)=O: 2
NN[C@H]1[C@@H](Cl)CCN1[C@H](CC[C@H]1CCSC1)C(N)=O: 0

**C12H16N2O5S (±4 kJ/mol)**

CS(=O)(=O)[C@]12CCC[C@@]1(C(=O)Oc1cn[nH]c1)CCO2: 129
COC(=O)C[C@H](NS(=O)(=O)c1ccccc1N)C(C)=O: 0

**C9H9N3O (±2 kJ/mol)**

OCCc1ccc2cnnnc2c1: 73
O[C@H](c1ccccc1)c1c[nH]nn1: 0

**C12H19NSi (±1 kJ/mol)**

C/C(=C/c1ccc(N)cc1)[Si](C)(C)C: 6
C/C(=C\c1ccc(N)cc1)[Si](C)(C)C: 0

**C10H7F4N3O4S2 (±1.4 kJ/mol)**

O=S(=O)(CN/C=N/O)c1sc2cncc(OC(F)(F)F)c2c1F: 6
O=S(=O)(CN/C=N\O)c1sc2cncc(OC(F)(F)F)c2c1F: 0

**C12H12F3N3O2S (±1.3 kJ/mol)**

CC[C@H](c1ccc([C@H](O)OC(F)(F)F)cc1)c1nnns1: 0
CC[C@H](c1ccc([C@@H](O)OC(F)(F)F)cc1)c1nnns1: 0